## Computed tautomeric equilibria (gas phase, 298.15 K, ±1.6 kJ/mol)

| tautomer A | tautomer B | ΔH (A to B) (kJ/mol) | ΔG (A to B) (kJ/mol) |
| --- | --- | --- | --- |
| CCOc1nnn[nH]1 | CCOc1nn[nH]n1 | -1 | 0 |
| CCOc1nonc1O | CCOc1no[nH]c1=O | 29 | 28 |